Calculated positions (bohr), relaxed molecules. Atoms in the order of the SMILES, hydrogens last

# CN(C)[C@@H]1CC[C@H](c2ccc(Cl)cc2)C1

atom x y z
C1 2.423 -6.248 0.996
N2 1.806 -4.219 2.743
C3 3.241 -4.552 5.061
C4 2.302 -1.760 1.615
C5 1.579 0.450 3.325
C6 1.427 2.725 1.540
C7 0.847 1.633 -1.127
C8 -1.495 2.699 -2.343
C9 -3.817 2.623 -1.087
C10 -5.994 3.583 -2.188
C11 -5.856 4.632 -4.591
Cl12 -8.569 5.833 -5.980
C13 -3.584 4.734 -5.888
C14 -1.418 3.765 -4.747
C15 0.708 -1.248 -0.734
H16 1.236 -6.143 -0.676
H17 2.080 -8.056 1.913
H18 4.416 -6.189 0.397
H19 2.867 -6.425 5.825
H20 5.292 -4.372 4.752
H21 2.669 -3.164 6.463
H22 4.328 -1.593 1.115
H23 -0.270 0.028 4.144
H24 2.900 0.764 4.870
H25 3.223 3.730 1.497
H26 -0.004 4.079 2.135
H27 2.436 2.052 -2.372
H28 -3.933 1.803 0.783
H29 -7.784 3.521 -1.208
H30 -3.508 5.560 -7.752
H31 0.359 3.845 -5.754
H32 1.326 -2.268 -2.410
H33 -1.231 -1.823 -0.316

Bonds of each atom but hydrogen, with their lengths:
C1: N2 2.748, H16 2.053, H17 2.056, H18 2.082
N2: C1 2.748, C3 2.746, C4 2.750
C3: N2 2.746, H19 2.057, H20 2.082, H21 2.054
C4: N2 2.750, C5 2.886, C15 2.885, H22 2.093
C5: C4 2.886, C6 2.896, H23 2.066, H24 2.057
C6: C5 2.896, C7 2.940, H25 2.059, H26 2.058
C7: C6 2.940, C8 2.846, C15 2.911, H27 2.062
C8: C7 2.846, C9 2.641, C14 2.631
C9: C8 2.641, C10 2.622, H28 2.045
C10: C9 2.622, C11 2.626, H29 2.042
C11: C10 2.626, Cl12 3.276, C13 2.618
Cl12: C11 3.276
C13: C11 2.618, C14 2.633, H30 2.040
C14: C8 2.631, C13 2.633, H31 2.044
C15: C4 2.885, C7 2.911, H32 2.057, H33 2.065

Aromatic bonds: C8:C9, C8:C14, C9:C10, C10:C11, C11:C13, C13:C14

Angles: C1–N2–C3 109°, C1–N2–C4 111°, C3–N2–C4 111°, N2–C4–C5 113°, N2–C4–C15 113°, C5–C4–C15 102°, C4–C5–C6 104°, C5–C6–C7 106°, C6–C7–C8 114°, C6–C7–C15 105°, C8–C7–C15 113°, C7–C8–C9 121°, C7–C8–C14 121°, C9–C8–C14 118°, C8–C9–C10 121°, C9–C10–C11 119°, C10–C11–Cl12 119°, C10–C11–C13 121°, Cl12–C11–C13 120°, C11–C13–C14 119°, C8–C14–C13 121°, C4–C15–C7 105°

# C=C(C)COCOCC(C)C

atom x y z
C1 -5.941 -0.255 -2.400
C2 -5.107 1.838 -1.265
C3 -6.063 4.425 -1.898
C4 -3.125 1.691 0.762
O5 -0.969 3.213 0.208
C6 0.426 2.311 -1.857
O7 1.488 -0.064 -1.435
C8 3.360 -0.045 0.489
C9 4.403 -2.694 0.797
C10 6.577 -2.657 2.683
C11 2.339 -4.518 1.627
H12 -5.176 -2.088 -1.918
H13 -7.401 -0.183 -3.828
H14 -4.516 5.635 -2.519
H15 -6.884 5.323 -0.231
H16 -7.486 4.355 -3.380
H17 -3.859 2.454 2.529
H18 -2.554 -0.268 1.069
H19 -0.766 2.094 -3.524
H20 1.890 3.733 -2.172
H21 4.866 1.278 -0.035
H22 2.536 0.602 2.272
H23 5.120 -3.293 -1.045
H24 7.361 -4.545 2.926
H25 5.927 -2.005 4.527
H26 8.096 -1.408 2.066
H27 3.081 -6.432 1.799
H28 1.594 -3.959 3.470
H29 0.786 -4.538 0.281

Bonds of each atom but hydrogen, with their lengths:
C1: C2 2.523, H12 2.044, H13 2.044
C2: C1 2.523, C3 2.830, C4 2.839
C3: C2 2.830, H14 2.060, H15 2.064, H16 2.056
C4: C2 2.839, O5 2.697, H17 2.060, H18 2.063
O5: C4 2.697, C6 2.650
C6: O5 2.650, O7 2.636, H19 2.061, H20 2.065
O7: C6 2.636, C8 2.684
C8: O7 2.684, C9 2.864, H21 2.072, H22 2.068
C9: C8 2.864, C10 2.878, C11 2.877, H23 2.065
C10: C9 2.878, H24 2.059, H25 2.061, H26 2.061
C11: C9 2.877, H27 2.060, H28 2.065, H29 2.055

Double bond: C1=C2

Angles: C1–C2–C3 123°, C1–C2–C4 121°, C3–C2–C4 116°, C2–C4–O5 112°, C4–O5–C6 113°, O5–C6–O7 113°, C6–O7–C8 113°, O7–C8–C9 109°, C8–C9–C10 109°, C8–C9–C11 111°, C10–C9–C11 111°